A distorted molecule, calculated positions (Å) and forces (kJ/mol/Å, ±0.9). Atoms in the order of the SMILES, hydrogens last

C/N=C(/CC(C)=O)CC(=O)O

Energy above the relaxed shape: 46.5 kJ/mol

atom	x (Å)	y (Å)	z (Å)	Fx (kJ/mol/Å)	Fy (kJ/mol/Å)	Fz (kJ/mol/Å)
C1	0.138	0.998	2.676	-136.6	169.1	-17.5
N2	-0.484	0.085	1.747	-180.6	79.9	259.6
C3	0.104	-0.275	0.736	183.1	-152.1	-262.9
C4	-0.610	-1.292	-0.162	123.9	109.6	-90.0
C5	-1.005	-0.677	-1.510	77.5	119.5	-54.2
C6	-1.828	-1.535	-2.416	-49.9	-84.9	155.6
O7	-0.654	0.458	-1.879	-52.7	-166.2	80.5
C8	1.542	0.125	0.346	-98.6	-55.2	-253.1
C9	1.759	1.625	0.227	-222.2	-123.4	-181.1
O10	2.597	2.212	0.776	289.9	142.9	210.8
O11	0.942	2.292	-0.588	-140.4	-75.0	-95.7
H12	1.193	0.895	2.717	100.8	-2.8	14.4
H13	-0.105	2.067	2.344	38.1	-132.0	40.8
H14	-0.302	0.884	3.674	14.6	-10.9	-33.4
H15	0.044	-2.161	-0.392	-36.7	40.5	19.3
H16	-1.493	-1.620	0.328	-70.7	-40.8	44.0
H17	-2.814	-1.668	-1.925	41.2	2.3	-30.2
H18	-1.399	-2.537	-2.511	1.1	14.1	5.0
H19	-1.960	-1.099	-3.360	-11.1	64.7	-117.5
H20	1.763	-0.355	-0.692	-24.2	86.1	163.9
H21	2.256	-0.248	1.028	67.2	-43.4	79.3
H22	0.286	1.684	-1.050	86.2	58.3	62.5